Calculated conformers (isolated molecules, atoms numbered as in the SMILES, hydrogens last, ±0.1 kcal/mol):

CC(=O)CC(=O)C(=O)CCC(=O)O:

conformer	shape	relative energy (kcal/mol)
1	C1-C2-C4-C5 167°; C2-C4-C5-O6 116°; C4-C5-C7-O8 -15°; C5-C7-C9-C10 170°; C7-C9-C10-C11 -67°	0.00
2	C1-C2-C4-C5 -171°; C2-C4-C5-O6 -115°; C4-C5-C7-O8 29°; C5-C7-C9-C10 -171°; C7-C9-C10-C11 -69°	1.16
3	C1-C2-C4-C5 -177°; C2-C4-C5-O6 -117°; C4-C5-C7-O8 29°; C5-C7-C9-C10 -178°; C7-C9-C10-C11 -178°	1.20
4	C1-C2-C4-C5 -77°; C2-C4-C5-O6 4°; C4-C5-C7-O8 4°; C5-C7-C9-C10 166°; C7-C9-C10-C11 -66°	1.63
5	C1-C2-C4-C5 173°; C2-C4-C5-O6 117°; C4-C5-C7-O8 -23°; C5-C7-C9-C10 175°; C7-C9-C10-C11 179°	2.17

CC(=O)CC(=O)C(=O)CCCO:

conformer	shape	relative energy (kcal/mol)
1	C1-C2-C4-C5 70°; C2-C4-C5-O6 -80°; C4-C5-C7-O8 21°; C5-C7-C9-C10 60°; C7-C9-C10-C11 47°	0.00
2	C1-C2-C4-C5 173°; C2-C4-C5-O6 115°; C4-C5-C7-O8 -21°; C5-C7-C9-C10 -96°; C7-C9-C10-C11 -54°; hydrogen bond O12-H···O8 2.27 Å	0.73
3	C1-C2-C4-C5 -142°; C2-C4-C5-O6 -116°; C4-C5-C7-O8 -7°; C5-C7-C9-C10 -98°; C7-C9-C10-C11 63°	1.13
4	C1-C2-C4-C5 169°; C2-C4-C5-O6 119°; C4-C5-C7-O8 -23°; C5-C7-C9-C10 176°; C7-C9-C10-C11 -73°	1.67
5	C1-C2-C4-C5 162°; C2-C4-C5-O6 119°; C4-C5-C7-O8 -18°; C5-C7-C9-C10 -75°; C7-C9-C10-C11 -178°	2.22

CC(=O)CC(=O)C(=O)CCF:

conformer	shape	relative energy (kcal/mol)
1	C1-C2-C4-C5 -172°; C2-C4-C5-O6 -116°; C4-C5-C7-O8 23°; C5-C7-C9-C10 -167°; C7-C9-C10-F11 73°	0.00
2	C1-C2-C4-C5 163°; C2-C4-C5-O6 119°; C4-C5-C7-O8 -18°; C5-C7-C9-C10 164°; C7-C9-C10-F11 -71°	0.00
3	C1-C2-C4-C5 175°; C2-C4-C5-O6 116°; C4-C5-C7-O8 -24°; C5-C7-C9-C10 179°; C7-C9-C10-F11 -180°	0.09
4	C1-C2-C4-C5 174°; C2-C4-C5-O6 116°; C4-C5-C7-O8 -26°; C5-C7-C9-C10 -72°; C7-C9-C10-F11 179°	0.51

CC(=O)CC(=O)C(=O)CF:

conformer	shape	relative energy (kcal/mol)
1	C1-C2-C4-C5 -172°; C2-C4-C5-O6 -114°; C4-C5-C7-O8 23°; C5-C7-C9-F10 -178°	0.00
2	C1-C2-C4-C5 -166°; C2-C4-C5-O6 -117°; C4-C5-C7-O8 18°; C5-C7-C9-F10 -178°	0.01
3	C1-C2-C4-C5 177°; C2-C4-C5-O6 112°; C4-C5-C7-O8 -23°; C5-C7-C9-F10 178°	0.03
4	C1-C2-C4-C5 171°; C2-C4-C5-O6 -129°; C4-C5-C7-O8 49°; C5-C7-C9-F10 25°	1.96
5	C1-C2-C4-C5 74°; C2-C4-C5-O6 -2°; C4-C5-C7-O8 4°; C5-C7-C9-F10 -179°	2.07

CC(=O)CC(=O)C(=O)CO:

conformer	shape	relative energy (kcal/mol)
1	C1-C2-C4-C5 169°; C2-C4-C5-O6 118°; C4-C5-C7-O8 -21°; C5-C7-C9-O10 177°; C7-C9-O10-H18 6°; hydrogen bond O10-H···O8 2.09 Å	0.00
2	C1-C2-C4-C5 175°; C2-C4-C5-O6 115°; C4-C5-C7-O8 -22°; C5-C7-C9-O10 177°; C7-C9-O10-H18 3°; hydrogen bond O10-H···O8 2.08 Å	0.00
3	C1-C2-C4-C5 -75°; C2-C4-C5-O6 4°; C4-C5-C7-O8 -3°; C5-C7-C9-O10 178°; C7-C9-O10-H18 3°; hydrogen bond O10-H···O8 2.08 Å	1.95
4	C1-C2-C4-C5 -170°; C2-C4-C5-O6 -110°; C4-C5-C7-O8 9°; C5-C7-C9-O10 -56°; C7-C9-O10-H18 65°; hydrogen bond O10-H···O6 2.12 Å	2.32

CC(=O)CC(=O)C(=O)CS:

conformer	shape	relative energy (kcal/mol)
1	C1-C2-C4-C5 158°; C2-C4-C5-O6 115°; C4-C5-C7-O8 -7°; C5-C7-C9-S10 77°; C7-C9-S10-H18 -75°	0.00
2	C1-C2-C4-C5 -172°; C2-C4-C5-O6 -118°; C4-C5-C7-O8 24°; C5-C7-C9-S10 -165°; C7-C9-S10-H18 -31°	0.37
3	C1-C2-C4-C5 178°; C2-C4-C5-O6 115°; C4-C5-C7-O8 -26°; C5-C7-C9-S10 164°; C7-C9-S10-H18 32°	0.39
4	C1-C2-C4-C5 173°; C2-C4-C5-O6 116°; C4-C5-C7-O8 -25°; C5-C7-C9-S10 175°; C7-C9-S10-H18 -179°	1.48
5	C1-C2-C4-C5 79°; C2-C4-C5-O6 -5°; C4-C5-C7-O8 -7°; C5-C7-C9-S10 -73°; C7-C9-S10-H18 80°	1.63